## Bond dissociation enthalpy by substituent, calculated (gas phase, 298.15 K, machine-learned potential, ±2 kJ/mol)

| substituent | molecule | product | bond dissociation enthalpy (kJ/mol) |
| --- | --- | --- | --- |
| formyl | N#CCc1ccc(C=O)o1 | N#CCc1[c]cc(C=O)o1 + [H] | 507.1 |
| acetyl | CC(=O)c1ccc(CC#N)o1 | CC(=O)c1c[c]c(CC#N)o1 + [H] | 503.5 |
| H | N#CCc1ccco1 | N#CCc1[c]cco1 + [H] | 499.9 |
| dimethylphosphino | CP(C)c1ccc(CC#N)o1 | CP(C)c1c[c]c(CC#N)o1 + [H] | 504.4 |
| methylsulfonyl | CS(=O)(=O)c1ccc(CC#N)o1 | CS(=O)(=O)c1c[c]c(CC#N)o1 + [H] | 506.6 |
| propynyl | CC#Cc1ccc(CC#N)o1 | CC#Cc1c[c]c(CC#N)o1 + [H] | 506.8 |
| vinyl | C=Cc1ccc(CC#N)o1 | C=Cc1c[c]c(CC#N)o1 + [H] | 499.1 |

| substituent | molecule | product | bond dissociation enthalpy (kJ/mol) |
| --- | --- | --- | --- |
| H | c1ccsc1 | [c]1ccsc1 + [H] | 483.3 |
| benzyl | c1ccc(Cc2ccsc2)cc1 | [c]1cscc1Cc1ccccc1 + [H] | 481.3 |
| hydroxy | Oc1ccsc1 | Oc1[c]csc1 + [H] | 485.7 |
| tert-butyl | CC(C)(C)c1ccsc1 | CC(C)(C)c1[c]csc1 + [H] | 479.2 |
| amino | Nc1ccsc1 | Nc1[c]csc1 + [H] | 483.4 |
| acetyl | CC(=O)c1ccsc1 | CC(=O)c1[c]csc1 + [H] | 484.3 |
| acetoxy | CC(=O)Oc1ccsc1 | CC(=O)Oc1[c]csc1 + [H] | 488.2 |
| dimethylamino | CN(C)c1ccsc1 | CN(C)c1[c]csc1 + [H] | 478.9 |

| substituent | molecule | product | bond dissociation enthalpy (kJ/mol) |
| --- | --- | --- | --- |
| cyano | CN(C)C(CC#N)CC=O | CN(C)C(C[C]=O)CC#N + [H] | 374.8 |
| H | CC(CC=O)N(C)C | CC(C[C]=O)N(C)C + [H] | 375.2 |
| 4-methylphenyl | Cc1ccc(CC(CC=O)N(C)C)cc1 | Cc1ccc(CC(C[C]=O)N(C)C)cc1 + [H] | 373.2 |
| nitro | CN(C)C(CC=O)C[N+](=O)[O-] | CN(C)C(C[C]=O)C[N+](=O)[O-] + [H] | 374.7 |
| 4-pyridyl | CN(C)C(CC=O)Cc1ccncc1 | CN(C)C(C[C]=O)Cc1ccncc1 + [H] | 375.5 |
| acetamido | CC(=O)NCC(CC=O)N(C)C | CC(=O)NCC(C[C]=O)N(C)C + [H] | 373.6 |